Computed conformers (gas phase, atoms numbered as in the SMILES, hydrogens last, machine-learned potential, ±0.004 eV):

CCCC[C@@H](O)Cl

{"conformer": "1", "shape": "C1-C2-C3-C4 -180°; C2-C3-C4-C5 -178°; C3-C4-C5-O6 175°; C4-C5-O6-H18 180°", "relative_energy_ev": 0.000}
{"conformer": "2", "shape": "C1-C2-C3-C4 180°; C2-C3-C4-C5 180°; C3-C4-C5-O6 64°; C4-C5-O6-H18 -178°", "relative_energy_ev": 0.001}
{"conformer": "3", "shape": "C1-C2-C3-C4 180°; C2-C3-C4-C5 179°; C3-C4-C5-O6 -57°; C4-C5-O6-H18 -178°", "relative_energy_ev": 0.011}
{"conformer": "4", "shape": "C1-C2-C3-C4 176°; C2-C3-C4-C5 63°; C3-C4-C5-O6 60°; C4-C5-O6-H18 -179°", "relative_energy_ev": 0.018}
{"conformer": "5", "shape": "C1-C2-C3-C4 -58°; C2-C3-C4-C5 -56°; C3-C4-C5-O6 180°; C4-C5-O6-H18 -179°", "relative_energy_ev": 0.030}

CN(C)[C@@H](Cl)CCCC(=O)O

{"conformer": "1", "shape": "C1-N2-C4-Cl5 65°; N2-C4-C6-C7 56°; C4-C6-C7-C8 -178°; C6-C7-C8-C9 70°; C7-C8-C9-O10 10°", "relative_energy_ev": 0.000}
{"conformer": "2", "shape": "C1-N2-C4-Cl5 68°; N2-C4-C6-C7 52°; C4-C6-C7-C8 58°; C6-C7-C8-C9 -82°; C7-C8-C9-O10 113°", "relative_energy_ev": 0.045}
{"conformer": "3", "shape": "C1-N2-C4-Cl5 64°; N2-C4-C6-C7 164°; C4-C6-C7-C8 180°; C6-C7-C8-C9 178°; C7-C8-C9-O10 -1°", "relative_energy_ev": 0.070}
{"conformer": "4", "shape": "C1-N2-C4-Cl5 64°; N2-C4-C6-C7 166°; C4-C6-C7-C8 -180°; C6-C7-C8-C9 60°; C7-C8-C9-O10 -120°", "relative_energy_ev": 0.075}
{"conformer": "5", "shape": "C1-N2-C4-Cl5 68°; N2-C4-C6-C7 64°; C4-C6-C7-C8 -78°; C6-C7-C8-C9 -178°; C7-C8-C9-O10 -2°", "relative_energy_ev": 0.086}